## Proton affinities (calculated, isolated molecules, 298.15 K, ±3 kJ/mol)

### CC(=O)Nc1cccc(S(=O)(=O)NCC2CC2)c1

ion formed: atom; proton affinity (kJ/mol)
CC(=[OH+])Nc1cccc(S(=O)(=O)NCC2CC2)c1: O; 872
CC(=O)Nc1cccc(S(=O)(=[OH+])NCC2CC2)c1: O; 857

### CC(=O)Nc1cccc(S(=O)(=O)NCCN)c1

CC(=O)Nc1cccc(S(=O)(=O)NCC[NH3+])c1: N; 999

### CC(=O)Nc1cccc(S(=O)(=O)NCCO)c1

CC(=[OH+])Nc1cccc(S(=O)(=O)NCCO)c1: O; 925
CC(=O)Nc1cccc(S(=O)(=[OH+])NCCO)c1: O; 892

### CC(=O)Nc1cccc(S(=O)(=O)NCN(C)C)c1

CC(=O)Nc1cccc(S(=O)(=O)NC[NH+](C)C)c1: N; 1012
CC(=[OH+])Nc1cccc(S(=O)(=O)NCN(C)C)c1: O; 883

### CC(=O)Nc1cccc(S(=O)(=O)NCO)c1

CC(=[OH+])Nc1cccc(S(=O)(=O)NCO)c1: O; 905
CC(=O)Nc1cccc(S(=O)(=O)NC[OH2+])c1: O; 869
CC(=O)Nc1cccc(S(=O)(=[OH+])NCO)c1: O; 833

### CC(=O)Nc1cccc(S(=O)(=O)NCS)c1

CC(=[OH+])Nc1cccc(S(=O)(=O)NCS)c1: O; 865
CC(=O)Nc1cccc(S(=O)(=O)NC[SH2+])c1: S; 858
CC(=O)Nc1cccc(S(=O)(=[OH+])NCS)c1: O; 834

### CC(=O)Nc1cccc(S(=O)(=O)NC[N+](=O)[O-])c1

CC(=[OH+])Nc1cccc(S(=O)(=O)NC[N+](=O)[O-])c1: O; 867
CC(=O)Nc1cccc(S(=O)(=[OH+])NC[N+](=O)[O-])c1: O; 826

### CC(=O)OCNS(=O)(=O)c1cccc(C#N)c1

CC(=O)OCNS(=O)(=[OH+])c1cccc(C#N)c1: O; 817
CC(=O)OCNS(=O)(=O)c1cccc(C#[NH+])c1: N; 791
CC(=O)[OH+]CNS(=O)(=O)c1cccc(C#N)c1: O; 764

### CC(=O)OCNS(=O)(=O)c1cccc(C(=O)O)c1

CC(=O)OCNS(=O)(=O)c1cccc(C(O)=[OH+])c1: O; 868
CC(=[OH+])OCNS(=O)(=O)c1cccc(C(=O)O)c1: O; 867
CC(=O)[OH+]CNS(=O)(=O)c1cccc(C(=O)O)c1: O; 796

### CC(=O)OCNS(=O)(=O)c1cccc(C(C)=O)c1

CC(=O)c1cccc(S(=O)(=O)NCOC(C)=[OH+])c1: O; 873
CC(=O)OCNS(=O)(=[OH+])c1cccc(C(C)=O)c1: O; 839
CC(=O)[OH+]CNS(=O)(=O)c1cccc(C(C)=O)c1: O; 791

### CC(=O)OCNS(=O)(=O)c1cccc(C(C)C)c1

CC(=O)OCNS(=O)(=[OH+])c1cccc(C(C)C)c1: O; 850

### CC(=O)OCNS(=O)(=O)c1cccc(C(N)=O)c1

CC(=O)OCNS(=O)(=O)c1cccc(C(N)=[OH+])c1: O; 861
CC(=O)OCNS(=O)(=[OH+])c1cccc(C(N)=O)c1: O; 837
CC(=O)[OH+]CNS(=O)(=O)c1cccc(C(N)=O)c1: O; 793